Computed heats of reaction (isolated molecules, 298.15 K, machine-learned potential, ±0.03 eV)

reaction: ΔH (eV) | ΔG (eV)
NCCNC(=O)CC1CO1 + ClCl ⇌ NCCNC(=O)CC1OC1Cl + Cl: -1.281 | -1.304
NCCNC(=O)CC1CO1 + O ⇌ NCCN + O=C(O)CC1CO1: 0.404 | 0.274
NCCNC(=O)CC1CO1 + C ⇌ CCC1CO1 + NCCNC=O: 0.413 | 0.256
NCCNC(=O)CC1CO1 + O ⇌ NCCNC(=O)CC(O)CO: -1.079 | -0.631
NCCNC(=O)CC1CO1 + C ⇌ CCNC(=O)CC1CO1 + CN: 0.272 | 0.119
NCCNC(=O)CC1CO1 + ClCl ⇌ NCC(Cl)NC(=O)CC1CO1 + Cl: -1.348 | -1.370